Conformers, calculated (gas phase, atoms numbered as in the SMILES, hydrogens last, ±0.4 kJ/mol):

CC(C)(C)[C@]12CCN[C@H]1CCN2:

| conformer | shape | ΔE (kJ/mol) |
| --- | --- | --- |
| 1 | C1-C2-C5-C6 52° | 0.00 |
| 2 | C1-C2-C5-C6 -176° | 3.92 |
| 3 | C1-C2-C5-C6 -69° | 7.33 |
| 4 | C1-C2-C5-C6 -177° | 10.03 |
| 5 | C1-C2-C5-C6 -63° | 11.49 |

COC(=S)CCCl:

| conformer | shape | ΔE (kJ/mol) |
| --- | --- | --- |
| 1 | C1-O2-C3-S4 -1°; O2-C3-C5-C6 -125°; C3-C5-C6-Cl7 65° | 0.00 |
| 2 | C1-O2-C3-S4 -2°; O2-C3-C5-C6 -48°; C3-C5-C6-Cl7 -61° | 1.86 |
| 3 | C1-O2-C3-S4 0°; O2-C3-C5-C6 -78°; C3-C5-C6-Cl7 179° | 2.11 |
| 4 | C1-O2-C3-S4 -179°; O2-C3-C5-C6 -179°; C3-C5-C6-Cl7 -180° | 31.01 |

C=CO[C@H](/C=C/C#N)C(C)=O:

| conformer | shape | ΔE (kJ/mol) |
| --- | --- | --- |
| 1 | C1-C2-O3-C4 -3°; C2-O3-C4-C5 -168°; O3-C4-C5-C6 -3°; O3-C4-C9-C10 30° | 0.00 |
| 2 | C1-C2-O3-C4 8°; C2-O3-C4-C5 -84°; O3-C4-C5-C6 -3°; O3-C4-C9-C10 14° | 5.16 |
| 3 | C1-C2-O3-C4 8°; C2-O3-C4-C5 -83°; O3-C4-C5-C6 -4°; O3-C4-C9-C10 19° | 5.21 |
| 4 | C1-C2-O3-C4 -3°; C2-O3-C4-C5 -167°; O3-C4-C5-C6 -164°; O3-C4-C9-C10 29° | 5.69 |
| 5 | C1-C2-O3-C4 -161°; C2-O3-C4-C5 -164°; O3-C4-C5-C6 -2°; O3-C4-C9-C10 25° | 8.18 |

C=CO[C@H](/C=C\C#N)C(C)=O:

| conformer | shape | ΔE (kJ/mol) |
| --- | --- | --- |
| 1 | C1-C2-O3-C4 -2°; C2-O3-C4-C5 -80°; O3-C4-C5-C6 131°; O3-C4-C9-C10 -38° | 0.00 |
| 2 | C1-C2-O3-C4 -2°; C2-O3-C4-C5 -168°; O3-C4-C5-C6 -17°; O3-C4-C9-C10 29° | 0.94 |
| 3 | C1-C2-O3-C4 -2°; C2-O3-C4-C5 -169°; O3-C4-C5-C6 138°; O3-C4-C9-C10 31° | 0.99 |
| 4 | C1-C2-O3-C4 1°; C2-O3-C4-C5 -78°; O3-C4-C5-C6 -15°; O3-C4-C9-C10 20° | 2.09 |
| 5 | C1-C2-O3-C4 162°; C2-O3-C4-C5 -77°; O3-C4-C5-C6 109°; O3-C4-C9-C10 -36° | 4.49 |

C=C(C)CN(C=O)Cc1ccc(OC)cc1:

| conformer | shape | ΔE (kJ/mol) |
| --- | --- | --- |
| 1 | C1-C2-C4-N5 124°; C2-C4-N5-C6 124°; C4-N5-C6-O7 174°; C4-N5-C8-C9 -70°; N5-C8-C9-C10 110° | 0.00 |
| 2 | C1-C2-C4-N5 124°; C2-C4-N5-C6 124°; C4-N5-C6-O7 174°; C4-N5-C8-C9 -71°; N5-C8-C9-C10 -72° | 0.10 |
| 3 | C1-C2-C4-N5 -125°; C2-C4-N5-C6 -116°; C4-N5-C6-O7 -180°; C4-N5-C8-C9 -91°; N5-C8-C9-C10 -70° | 1.50 |
| 4 | C1-C2-C4-N5 -11°; C2-C4-N5-C6 110°; C4-N5-C6-O7 175°; C4-N5-C8-C9 -71°; N5-C8-C9-C10 -70° | 2.90 |
| 5 | C1-C2-C4-N5 -12°; C2-C4-N5-C6 108°; C4-N5-C6-O7 176°; C4-N5-C8-C9 -75°; N5-C8-C9-C10 -71° | 2.97 |

COCc1ccc([C@H]2CO2)cc1:

| conformer | shape | ΔE (kJ/mol) |
| --- | --- | --- |
| 1 | C1-O2-C3-C4 68°; O2-C3-C4-C5 -135°; C6-C7-C8-C9 -50° | 0.00 |
| 2 | C1-O2-C3-C4 -67°; O2-C3-C4-C5 123°; C6-C7-C8-C9 -54° | 0.36 |
| 3 | C1-O2-C3-C4 -180°; O2-C3-C4-C5 -174°; C6-C7-C8-C9 -48° | 1.87 |